Fish of single atoms of Be and O, Be5O10, computed

Start (Å):
Be 4.55 -0.12 0.06
Be 3.05 0.66 0.16
O 1.68 1.42 0.04
O 0.27 2.15 -0.05
Be -1.00 1.47 0.04
O -2.19 0.46 0.04
O -3.42 -0.79 -0.01
O -4.53 -1.56 -0.03
O -4.57 0.04 0.08
O -4.60 1.59 0.01
O -3.34 0.76 -0.08
O -1.07 -1.40 0.00
Be 0.24 -2.11 -0.01
O 1.77 -1.57 -0.07
Be 3.06 -0.64 0.02

Relaxed: Be5O6 and 2 O2
Energy released: 3089 kJ/mol, ±2%

Relaxed positions (Å):
Be 0.19 -1.37 -0.91
Be 0.03 0.69 -0.72
O -0.85 2.00 -0.72
O 0.72 2.09 -0.50
Be -0.24 3.02 0.32
O -0.48 3.56 1.78
O -1.60 0.76 2.33
O -2.57 0.13 1.98
O -3.46 3.07 0.84
O -3.45 4.11 0.22
O -0.39 4.51 0.80
O 0.68 -7.70 -1.52
Be 0.55 -6.24 -1.37
O 0.44 -4.84 -1.23
Be 0.34 -3.44 -1.10

Heated to 2200 K, 1.5 ps at each temperature: Be3O4, Be2O2 and 2 O2

Spider of single atoms of O, O39

Start (Å):
O (1.42, -0.02, 0.09); O (0.74, 0.97, 0.04); O (-0.27, 1.11, -0.01); O (-0.93, 0.48, 0.07); O (-1.08, -0.47, -0.07); O (-0.24, -1.21, -0.08); O (0.79, -0.97, -0.05); O (2.15, 0.89, 0.48); O (3.04, 1.27, 0.89); O (3.87, 1.59, 0.01); O (4.53, 1.87, -0.89); O (1.02, 2.21, 0.54); O (1.26, 3.12, 1.04); O (1.58, 3.93, 0.21); O (1.86, 4.57, -0.80); O (-0.96, 2.25, 0.61); O (-1.29, 3.06, 0.98); O (-1.58, 3.86, 0.10); O (-1.91, 4.55, -0.83); O (-2.19, 0.85, 0.53); O (-3.11, 1.26, 1.03); O (-3.92, 1.65, 0.06); O (-4.53, 1.91, -0.86); O (-2.11, -1.02, 0.57); O (-3.08, -1.32, 1.01); O (-3.91, -1.62, 0.12); O (-4.63, -1.88, -0.90); O (-0.85, -2.21, 0.63); O (-1.33, -3.20, 0.97); O (-1.55, -3.90, 0.15); O (-1.99, -4.54, -0.74); O (0.95, -2.14, 0.62); O (1.26, -3.14, 1.08); O (1.62, -3.92, 0.09); O (1.88, -4.56, -0.83); O (2.17, -0.97, 0.57); O (3.10, -1.25, 1.02); O (4.02, -1.50, 0.09); O (4.63, -1.86, -0.87)

Relaxed: O3 and 18 O2
Energy released: 205.4 eV, ±2%

Heated to 2200 K, 1.5 ps at each temperature: 19 O2 and O

Spiral of single atoms of C, C29

Start (Å):
C -0.32 0.80 0.06
C -1.41 -0.06 0.05
C -1.20 -1.46 -0.01
C 0.19 -2.13 -0.12
C 1.60 -1.90 -0.00
C 2.59 -0.77 0.04
C 2.73 0.57 -0.09
C 2.41 1.88 0.00
C 1.36 3.02 0.09
C -0.02 3.32 -0.03
C -1.27 3.36 -0.09
C -2.70 2.70 0.12
C -3.55 1.67 -0.07
C -4.04 0.39 -0.03
C -4.22 -1.11 -0.05
C -3.68 -2.50 0.01
C -2.75 -3.60 0.01
C -1.54 -4.29 0.10
C -0.18 -4.73 -0.08
C 1.22 -4.79 -0.01
C 2.63 -4.28 0.05
C 3.63 -3.49 -0.09
C 4.61 -2.45 0.01
C 5.42 -1.15 0.08
C 5.49 0.17 -0.01
C 5.46 1.60 0.03
C 4.83 3.08 -0.02
C 4.18 4.11 0.06
C 3.18 5.19 -0.01

Relaxed: C29
Energy released: 26.3 eV, ±2%

Relaxed positions (Å):
C -1.56 -2.21 3.23
C -0.74 -1.28 2.90
C 0.08 -0.36 2.47
C 0.87 0.51 2.02
C 1.64 1.37 1.42
C 2.36 2.14 0.74
C 3.01 2.86 -0.22
C 2.21 3.82 -0.88
C 1.12 4.24 -1.26
C -0.21 4.32 -1.54
C -1.37 3.93 -1.57
C -2.49 3.18 -1.46
C -3.21 2.21 -1.23
C -3.68 0.99 -0.90
C -3.74 -0.19 -0.57
C -3.47 -1.48 -0.23
C -2.92 -2.54 0.02
C -2.03 -3.53 0.22
C -1.02 -4.22 0.31
C 0.25 -4.69 0.31
C 1.47 -4.83 0.23
C 2.79 -4.63 0.05
C 3.90 -4.16 -0.15
C 4.90 -3.28 -0.40
C 5.54 -2.25 -0.60
C 5.82 -0.94 -0.76
C 5.72 0.28 -0.82
C 5.11 1.49 -0.75
C 4.29 2.38 -0.59

Wheel of single atoms of Br and K, K21Br5

Start (Å):
K 7.95 3.06 0.09
K 6.54 5.53 -0.13
K 4.36 7.63 -0.01
K 1.50 8.34 0.08
K -1.40 8.41 0.14
K -4.35 7.55 0.05
K -6.57 5.53 0.05
K -8.01 3.05 -0.01
K -8.86 -0.03 0.03
K -8.01 -3.05 0.00
K -6.57 -5.48 -0.13
K -4.48 -7.57 -0.03
K -1.44 -8.35 -0.05
K 1.47 -8.24 0.03
K 4.40 -7.49 -0.05
K 6.63 -5.55 -0.06
K 8.00 -2.88 0.04
Br -5.83 -0.02 0.05
Br -2.88 0.12 0.00
Br 0.04 -0.06 -0.05
Br 2.86 0.11 0.07
Br 5.96 -0.09 -0.11
K -0.02 -5.91 -0.03
K -0.09 -2.94 -0.04
K 0.09 2.87 -0.03
K 0.11 5.81 -0.01

Relaxed: K21Br5
Energy released: 639 kcal/mol, ±2%

Relaxed positions (Å):
K 4.87 -1.15 2.65
K 3.73 3.02 -1.93
K 0.30 5.58 -3.90
K -2.40 7.79 -0.79
K -4.16 4.38 -2.83
K 1.35 6.14 0.51
K -2.43 3.99 1.93
K -1.11 -0.09 4.58
K -5.29 0.98 0.13
K -2.01 -1.30 0.82
K -3.75 0.07 -4.20
K -5.25 -3.53 -1.71
K -2.20 -6.96 -2.28
K -0.82 -2.90 -3.25
K 1.82 -5.58 -0.64
K 0.86 0.91 -5.16
K 2.61 -1.28 -1.00
Br -3.39 1.05 2.73
Br -1.74 -3.01 3.64
Br 2.09 -0.49 4.08
Br 4.56 0.92 0.37
Br 3.78 -3.59 1.04
K -2.59 -5.33 1.63
K 1.26 -3.34 2.91
K 2.02 2.01 2.02
K -0.73 2.09 -1.45

Heated to 2200 K, 1.5 ps at each temperature: K20Br5 and K